## Computed conformers (gas phase, atoms numbered as in the SMILES, hydrogens last, ±0.1 kcal/mol)

### N#CCCOC(=O)/C=C/C(F)F

conformer: shape | ΔE (kcal/mol)
1: C2-C3-C4-O5 -59°; C3-C4-O5-C6 -78°; C4-O5-C6-O7 0°; O5-C6-C8-C9 178°; C8-C9-C10-F11 125° | 0.00
2: C2-C3-C4-O5 -175°; C3-C4-O5-C6 -79°; C4-O5-C6-O7 1°; O5-C6-C8-C9 -177°; C8-C9-C10-F11 -6° | 0.10
3: C2-C3-C4-O5 58°; C3-C4-O5-C6 78°; C4-O5-C6-O7 0°; O5-C6-C8-C9 3°; C8-C9-C10-F11 126° | 0.25
4: C2-C3-C4-O5 63°; C3-C4-O5-C6 -179°; C4-O5-C6-O7 -1°; O5-C6-C8-C9 177°; C8-C9-C10-F11 120° | 0.42
5: C2-C3-C4-O5 174°; C3-C4-O5-C6 80°; C4-O5-C6-O7 -2°; O5-C6-C8-C9 0°; C8-C9-C10-F11 122° | 0.55

### N#CCCOC(=O)/C=C/Oc1ccccc1

1: C2-C3-C4-O5 -48°; C3-C4-O5-C6 -74°; C4-O5-C6-O7 -15°; O5-C6-C8-C9 -15°; C8-C9-O10-C11 163° | 0.00
2: C2-C3-C4-O5 -174°; C3-C4-O5-C6 -80°; C4-O5-C6-O7 1°; O5-C6-C8-C9 180°; C8-C9-O10-C11 1° | 0.35
3: C2-C3-C4-O5 176°; C3-C4-O5-C6 80°; C4-O5-C6-O7 -2°; O5-C6-C8-C9 -180°; C8-C9-O10-C11 167° | 0.42
4: C2-C3-C4-O5 60°; C3-C4-O5-C6 78°; C4-O5-C6-O7 0°; O5-C6-C8-C9 -180°; C8-C9-O10-C11 -166° | 0.44
5: C2-C3-C4-O5 -179°; C3-C4-O5-C6 180°; C4-O5-C6-O7 0°; O5-C6-C8-C9 180°; C8-C9-O10-C11 -167° | 0.97

### N#CCCOC(=O)/C=C/[SiH3]

1: C2-C3-C4-O5 -60°; C3-C4-O5-C6 -78°; C4-O5-C6-O7 0°; O5-C6-C8-C9 180° | 0.00
2: C2-C3-C4-O5 174°; C3-C4-O5-C6 79°; C4-O5-C6-O7 -1°; O5-C6-C8-C9 180° | 0.10
3: C2-C3-C4-O5 -64°; C3-C4-O5-C6 177°; C4-O5-C6-O7 1°; O5-C6-C8-C9 -180° | 0.52
4: C2-C3-C4-O5 180°; C3-C4-O5-C6 180°; C4-O5-C6-O7 0°; O5-C6-C8-C9 -180° | 0.61
5: C2-C3-C4-O5 -173°; C3-C4-O5-C6 -80°; C4-O5-C6-O7 1°; O5-C6-C8-C9 0° | 0.73

### N#CCCOC(=O)/C=C\[SiH3]

1: C2-C3-C4-O5 -60°; C3-C4-O5-C6 -79°; C4-O5-C6-O7 0°; O5-C6-C8-C9 178° | 0.00
2: C2-C3-C4-O5 -174°; C3-C4-O5-C6 -79°; C4-O5-C6-O7 1°; O5-C6-C8-C9 -179° | 0.10
3: C2-C3-C4-O5 -65°; C3-C4-O5-C6 180°; C4-O5-C6-O7 1°; O5-C6-C8-C9 -178° | 0.50
4: C2-C3-C4-O5 180°; C3-C4-O5-C6 180°; C4-O5-C6-O7 0°; O5-C6-C8-C9 180° | 0.59
5: C2-C3-C4-O5 175°; C3-C4-O5-C6 81°; C4-O5-C6-O7 0°; O5-C6-C8-C9 4° | 1.72

### N#CCOC(=O)/C=C/B(O)O

1: C2-C3-O4-C5 78°; C3-O4-C5-O6 1°; O4-C5-C7-C8 178°; C7-C8-B9-O10 -2°; C8-B9-O10-H16 180° | 0.00
2: C2-C3-O4-C5 180°; C3-O4-C5-O6 0°; O4-C5-C7-C8 180°; C7-C8-B9-O10 1°; C8-B9-O10-H16 -180° | 0.06
3: C2-C3-O4-C5 179°; C3-O4-C5-O6 0°; O4-C5-C7-C8 180°; C7-C8-B9-O10 1°; C8-B9-O10-H16 0° | 0.87

### N#CCOC(=O)/C=C\B(O)O

1: C2-C3-O4-C5 78°; C3-O4-C5-O6 0°; O4-C5-C7-C8 -178°; C7-C8-B9-O10 -1°; C8-B9-O10-H16 0°; hydrogen bond O10-H···O6 1.76 Å | 0.00
2: C2-C3-O4-C5 78°; C3-O4-C5-O6 1°; O4-C5-C7-C8 -178°; C7-C8-B9-O10 -1°; C8-B9-O10-H16 0°; hydrogen bond O10-H···O6 1.77 Å | 3.73
3: C2-C3-O4-C5 -82°; C3-O4-C5-O6 -5°; O4-C5-C7-C8 -9°; C7-C8-B9-O10 103°; C8-B9-O10-H16 176° | 5.04